## Bonds broken and formed, computed (isolated molecules, 298.15 K, bond dissociation enthalpies in kcal/mol, machine-learned potential, ±0.5 kcal/mol)

C=C(C)CC(=O)CO + chloromethane (CCl) -> isobutene (C=C(C)C) + O=C(CO)CCl: ΔH 1.5 kcal/mol
  broken: C-C in C=C(C)CC(=O)CO 92.5, C-Cl in chloromethane (CCl) 83.6
  formed: C-C in isobutene (C=C(C)C) 99.2, C-Cl in O=C(CO)CCl 75.4

CC(=O)C1COC(C)C1 + hydrogen ([H][H]) -> methane (C) + CC1CC(C=O)CO1: ΔH -5.5 kcal/mol
  broken: C-C in CC(=O)C1COC(C)C1 84.7, H-H in hydrogen ([H][H]) 104.1
  formed: C-H in methane (C) 104.7, C-H in CC1CC(C=O)CO1 89.6

CCCC(=O)N=CCO + hydrogen ([H][H]) -> propane (CCC) + O=CN=CCO: ΔH -1.7 kcal/mol
  broken: C-C in CCCC(=O)N=CCO 74.4, H-H in hydrogen ([H][H]) 104.1
  formed: C-H in propane (CCC) 101.4, C-H in O=CN=CCO 78.8